Dog cut from germanium, Ge65H78, heated, 1.5 ps at each temperature, computed

temperature (K)	bonds left from before heating	pieces	outcome
300	100%	1	holds its shape
700	100%	1	holds its shape
1100	100%	1	holds its shape
1600	100%	1	holds its shape
2200	86%	4	breaks up

Pieces at the end of 2200 K: Ge65H74, H2 and 2 H

* * *

Dumbbell cut from gold, Au38

Root-mean-square spreads of the atoms along three axes (Å): as cut 7.2 × 1.7 × 1.5, relaxed 5.0 × 1.7 × 1.6

Energy released: 11.3 eV, error not measured